A distorted molecule, calculated positions (Å) and forces (eV/Å, ±0.009). Atoms in the order of the SMILES, hydrogens last

**N#CC/C=C/C=C/C=C/S**

Energy above the relaxed shape: 0.34 eV

Positions:
N1 -3.51 1.45 -2.40
C2 -3.39 1.58 -1.26
C3 -3.22 1.74 0.19
C4 -1.95 1.14 0.59
C5 -1.01 0.53 -0.05
C6 0.21 -0.03 0.49
C7 1.13 -0.65 -0.28
C8 2.36 -1.21 0.24
C9 3.26 -1.82 -0.54
S10 4.77 -2.54 -0.04
H11 -4.07 1.27 0.68
H12 -3.27 2.80 0.42
H13 -1.78 1.25 1.77
H14 -1.18 0.43 -1.12
H15 0.38 0.07 1.55
H16 0.96 -0.74 -1.34
H17 2.54 -1.11 1.31
H18 3.09 -1.92 -1.60
H19 4.66 -2.25 1.26

Forces:
N1 0.04 -0.02 -0.01
C2 -0.40 0.16 -0.27
C3 -0.73 0.21 -1.07
C4 -0.36 1.24 6.06
C5 1.42 -1.16 -2.39
C6 0.02 0.01 0.15
C7 -0.09 0.04 -0.01
C8 0.02 0.00 0.03
C9 -0.02 0.01 -0.01
S10 0.01 -0.01 0.00
H11 0.10 -0.06 0.06
H12 0.11 -0.05 0.05
H13 -0.36 -0.22 -2.39
H14 0.26 -0.18 -0.21
H15 -0.02 0.01 0.01
H16 0.00 0.00 0.00
H17 0.00 0.00 -0.01
H18 0.00 0.00 0.01
H19 0.00 0.00 0.00